Acidities of NC(=O)C(O)C(=O)CO (computed, gas phase, 298.15 K, ±0.5 kcal/mol)

ion formed	atom	deprotonation enthalpy (kcal/mol)
NC(=O)[C-](O)C(=O)CO	C	335.0
[NH-]C(=O)C(O)C(=O)CO	N	345.0
NC(=O)C(O)C(=O)[CH-]O	C	346.3
NC(=O)C([O-])C(=O)CO	O	353.5